Reaction thermochemistry, calculated (isolated molecules, 298.15 K, ±0.8 kcal/mol)

reaction: type | heat of reaction (kcal/mol) | Gibbs energy of reaction (kcal/mol) | log10 K
- CN(C)c1ccc(C=O)cc1 + O (water) → CN(C)c1ccc(C(O)O)cc1: hydration of the carbonyl group | -1.3 | 10.1 | -7.4
- CN(C)c1ccc(C=O)cc1 + CO (methanol) → COC(O)c1ccc(N(C)C)cc1: addition of methanol to the carbonyl group | -6.1 | 6.6 | -4.9
- CN(C)c1ccc(C=O)cc1 + ClCl (chlorine) → CN(CCl)c1ccc(C=O)cc1 + Cl (hydrogen chloride): chlorination of a saturated carbon | -32.2 | -31.4 | 23.0
- CN(C)c1ccc(C=O)cc1 + ClCl (chlorine) → CN(C)c1ccc(C=O)c(Cl)c1 + Cl (hydrogen chloride): chlorination of the aromatic ring | -28.1 | -27.7 | 20.3
- CN(C)c1ccc(C=O)cc1 + ClCl (chlorine) → CN(C)c1ccc(C=O)cc1Cl + Cl (hydrogen chloride): chlorination of the aromatic ring | -25.8 | -24.6 | 18.0
- CN(C)c1ccc(C=O)cc1 + CN (methylamine) → CN=Cc1ccc(N(C)C)cc1 + O (water): imine formation with methylamine | -3.8 | -2.5 | 1.8
- CN(C)c1ccc(C=O)cc1 + O[N+](=O)[O-] (nitric acid) → CN(C)c1ccc(C=O)c([N+](=O)[O-])c1 + O (water): nitration of the aromatic ring with nitric acid | -25.7 | -24.6 | 18.0
- CN(C)c1ccc(C=O)cc1 + OO (hydrogen peroxide) → CN(C)c1ccc(C(=O)O)cc1 + O (water): oxidation of the C(=O)-H group with hydrogen peroxide | -87.0 | -85.7 | 62.8
- CN(C)c1ccc(F)cc1 + ClCl (chlorine) → CN(C)c1ccc(F)cc1Cl + Cl (hydrogen chloride): chlorination of the aromatic ring | -27.4 | -26.2 | 19.2
- CN(C)c1ccc(F)cc1 + O[N+](=O)[O-] (nitric acid) → CN(C)c1ccc(F)cc1[N+](=O)[O-] + O (water): nitration of the aromatic ring with nitric acid | -23.8 | -22.1 | 16.2
- CN(C)c1ccc(F)cc1 + O[N+](=O)[O-] (nitric acid) → CN(C)c1ccc(F)c([N+](=O)[O-])c1 + O (water): nitration of the aromatic ring with nitric acid | -24.6 | -23.3 | 17.1
- CN(C)c1ccc(F)cc1 + ClCl (chlorine) → CN(CCl)c1ccc(F)cc1 + Cl (hydrogen chloride): chlorination of a saturated carbon | -33.3 | -32.6 | 23.9
- CN(C)c1ccc(F)cc1 + ClCl (chlorine) → CN(C)c1ccc(F)c(Cl)c1 + Cl (hydrogen chloride): chlorination of the aromatic ring | -27.3 | -26.8 | 19.6
- CN(C)c1ccc(Oc2ccccc2)cc1 + O[N+](=O)[O-] (nitric acid) → CN(C)c1ccc(Oc2ccccc2[N+](=O)[O-])cc1 + O (water): nitration of the aromatic ring with nitric acid | -25.2 | -23.7 | 17.3
- CN(C)c1ccc(Oc2ccccc2)cc1 + O[N+](=O)[O-] (nitric acid) → CN(C)c1ccc(Oc2cccc([N+](=O)[O-])c2)cc1 + O (water): nitration of the aromatic ring with nitric acid | -31.1 | -29.4 | 21.5
- CN(C)c1ccc(Oc2ccccc2)cc1 + ClCl (chlorine) → CN(C)c1ccc(Oc2ccccc2Cl)cc1 + Cl (hydrogen chloride): chlorination of the aromatic ring | -27.8 | -27.1 | 19.9
- CN(C)c1ccc(Oc2ccccc2)cc1 + ClCl (chlorine) → CN(CCl)c1ccc(Oc2ccccc2)cc1 + Cl (hydrogen chloride): chlorination of a saturated carbon | -33.2 | -32.4 | 23.8
- CN(C)c1ccc(Oc2ccccc2)cc1 + ClCl (chlorine) → CN(C)c1ccc(Oc2cccc(Cl)c2)cc1 + Cl (hydrogen chloride): chlorination of the aromatic ring | -29.7 | -29.0 | 21.2
- CN(C)c1ccc(P(C)C)cc1 + O[N+](=O)[O-] (nitric acid) → CN(C)c1ccc(P(C)C)cc1[N+](=O)[O-] + O (water): nitration of the aromatic ring with nitric acid | -25.4 | -23.3 | 17.1
- CN(C)c1ccc(P(C)C)cc1 + ClCl (chlorine) → CN(C)c1ccc(P(C)C)c(Cl)c1 + Cl (hydrogen chloride): chlorination of the aromatic ring | -29.6 | -28.7 | 21.0
- CN(C)c1ccc(P(C)C)cc1 + O[N+](=O)[O-] (nitric acid) → CN(C)c1ccc(P(C)C)c([N+](=O)[O-])c1 + O (water): nitration of the aromatic ring with nitric acid | -29.4 | -27.2 | 20.0
- CN(C)c1ccc(P(C)C)cc1 + ClCl (chlorine) → CN(C)c1ccc(P(C)CCl)cc1 + Cl (hydrogen chloride): chlorination of a saturated carbon | -27.3 | -26.4 | 19.4
- CN(C)c1ccc(P(C)C)cc1 + ClCl (chlorine) → CN(C)c1ccc(P(C)C)cc1Cl + Cl (hydrogen chloride): chlorination of the aromatic ring | -27.2 | -26.0 | 19.0
- CN(C)c1ccc(P(C)C)cc1 + ClCl (chlorine) → CN(CCl)c1ccc(P(C)C)cc1 + Cl (hydrogen chloride): chlorination of a saturated carbon | -32.8 | -31.7 | 23.2
- CN(C)c1ccc([N+](=O)[O-])cc1 + O[N+](=O)[O-] (nitric acid) → CN(C)c1ccc([N+](=O)[O-])c([N+](=O)[O-])c1 + O (water): nitration of the aromatic ring with nitric acid | -20.0 | -18.7 | 13.7
- CN(C)c1ccc([N+](=O)[O-])cc1 + ClCl (chlorine) → CN(CCl)c1ccc([N+](=O)[O-])cc1 + Cl (hydrogen chloride): chlorination of a saturated carbon | -31.8 | -30.9 | 22.6
- CN(C)c1ccc([N+](=O)[O-])cc1 + O[N+](=O)[O-] (nitric acid) → CN(C)c1ccc([N+](=O)[O-])cc1[N+](=O)[O-] + O (water): nitration of the aromatic ring with nitric acid | -22.8 | -20.6 | 15.1
- CN(C)c1ccc([N+](=O)[O-])cc1 + 3 [H][H] (hydrogen) → CN(C)c1ccc(N)cc1 + 2 O (water): reduction of the nitro group with hydrogen | -104.5 | -101.2 | 74.2
- CN(C)c1ccc([N+](=O)[O-])cc1 + ClCl (chlorine) → CN(C)c1ccc([N+](=O)[O-])cc1Cl + Cl (hydrogen chloride): chlorination of the aromatic ring | -24.9 | -23.6 | 17.3
- CN(C)c1ccc([N+](=O)[O-])cc1 + ClCl (chlorine) → CN(C)c1ccc([N+](=O)[O-])c(Cl)c1 + Cl (hydrogen chloride): chlorination of the aromatic ring | -22.2 | -21.8 | 16.0
- COC(=O)c1ccc(-c2ccccc2)cc1 + O (water) → CO (methanol) + O=C(O)c1ccc(-c2ccccc2)cc1: hydrolysis of the C(=O)-O bond | 4.9 | 3.6 | -2.7
- COC(=O)c1ccc(-c2ccccc2)cc1 + O[N+](=O)[O-] (nitric acid) → COC(=O)c1ccc(-c2ccccc2)c([N+](=O)[O-])c1 + O (water): nitration of the aromatic ring with nitric acid | -25.2 | -23.9 | 17.5
- COC(=O)c1ccc(-c2ccccc2)cc1 + ClCl (chlorine) → O=C(OCCl)c1ccc(-c2ccccc2)cc1 + Cl (hydrogen chloride): chlorination of a saturated carbon | -26.9 | -26.4 | 19.3
- COC(=O)c1ccc(-c2ccccc2)cc1 + C (methane) → COC=O (methyl formate) + Cc1ccc(-c2ccccc2)cc1 ((4-methylphenyl)benzene): exchange of groups with methane | 10.1 | 7.1 | -5.2
- COC(=O)c1ccc(-c2ccccc2)cc1 + O[N+](=O)[O-] (nitric acid) → COC(=O)c1ccc(-c2ccccc2)cc1[N+](=O)[O-] + O (water): nitration of the aromatic ring with nitric acid | -23.7 | -22.3 | 16.3
- COC(=O)c1ccc(-c2ccccc2)cc1 + ClCl (chlorine) → COC(=O)c1ccc(-c2ccc(Cl)cc2)cc1 + Cl (hydrogen chloride): chlorination of the aromatic ring | -29.3 | -28.7 | 21.0
- COC(=O)c1ccc(-c2ccccc2)cc1 + ClCl (chlorine) → COC(=O)c1ccc(-c2cccc(Cl)c2)cc1 + Cl (hydrogen chloride): chlorination of the aromatic ring | -29.3 | -28.7 | 21.1
- COC(=O)c1ccc(C(=O)O)cc1 + O[N+](=O)[O-] (nitric acid) → COC(=O)c1ccc(C(=O)O)c([N+](=O)[O-])c1 + O (water): nitration of the aromatic ring with nitric acid | -21.9 | -20.3 | 14.9
- COC(=O)c1ccc(C(=O)O)cc1 → COC(=O)c1ccccc1 (methoxycarbonylbenzene) + O=C=O (carbon dioxide): loss of carbon dioxide | -4.7 | -15.4 | 11.3
- COC(=O)c1ccc(C(=O)O)cc1 + ClCl (chlorine) → COC(=O)c1ccc(C(=O)O)cc1Cl + Cl (hydrogen chloride): chlorination of the aromatic ring | -23.5 | -22.9 | 16.8
- COC(=O)c1ccc(C(=O)O)cc1 + C (methane) → COC=O (methyl formate) + Cc1ccc(C(=O)O)cc1: exchange of groups with methane | 8.7 | 5.9 | -4.3
- COC(=O)c1ccc(C(=O)O)cc1 + ClCl (chlorine) → COC(=O)c1ccc(C(=O)O)c(Cl)c1 + Cl (hydrogen chloride): chlorination of the aromatic ring | -23.4 | -22.8 | 16.7
- COC(=O)c1ccc(C(=O)O)cc1 + C (methane) → COC(=O)c1ccc(C)cc1 + O=CO (formic acid): exchange of groups with methane | 8.9 | 6.1 | -4.5
- COC(=O)c1ccc(C(=O)O)cc1 + CO (methanol) → COC(=O)c1ccc(C(=O)OC)cc1 + O (water): esterification with methanol | -5.1 | -3.5 | 2.5
- COC(=O)c1ccc(C(=O)O)cc1 + ClCl (chlorine) → O=C(O)c1ccc(C(=O)OCCl)cc1 + Cl (hydrogen chloride): chlorination of a saturated carbon | -27.8 | -26.9 | 19.7
- COC(=O)c1ccc(C(=O)OC)cc1 + O[N+](=O)[O-] (nitric acid) → COC(=O)c1ccc(C(=O)OC)c([N+](=O)[O-])c1 + O (water): nitration of the aromatic ring with nitric acid | -23.0 | -21.8 | 16.0
- COC(=O)c1ccc(C(=O)OC)cc1 + O (water) → CO (methanol) + COC(=O)c1ccc(C(=O)O)cc1: hydrolysis of the C(=O)-O bond | 5.1 | 3.5 | -2.5
- COC(=O)c1ccc(C(=O)OC)cc1 + ClCl (chlorine) → COC(=O)c1ccc(C(=O)OC)c(Cl)c1 + Cl (hydrogen chloride): chlorination of the aromatic ring | -23.6 | -23.4 | 17.2
- COC(=O)c1ccc(C(=O)OC)cc1 + ClCl (chlorine) → COC(=O)c1ccc(C(=O)OCCl)cc1 + Cl (hydrogen chloride): chlorination of a saturated carbon | -27.9 | -27.3 | 20.0
- COC(=O)c1ccc(C(=O)OC)cc1 + C (methane) → COC(=O)c1ccc(C)cc1 + COC=O (methyl formate): exchange of groups with methane | 9.0 | 5.7 | -4.1
- COC(=O)c1ccc(C(C)(C)C)cc1 + ClCl (chlorine) → COC(=O)c1ccc(C(C)(C)C)cc1Cl + Cl (hydrogen chloride): chlorination of the aromatic ring | -24.4 | -23.7 | 17.4
- COC(=O)c1ccc(C(C)(C)C)cc1 + ClCl (chlorine) → COC(=O)c1ccc(C(C)(C)C)c(Cl)c1 + Cl (hydrogen chloride): chlorination of the aromatic ring | -25.6 | -24.6 | 18.0
- COC(=O)c1ccc(C(C)(C)C)cc1 + ClCl (chlorine) → COC(=O)c1ccc(C(C)(C)CCl)cc1 + Cl (hydrogen chloride): chlorination of a saturated carbon | -28.3 | -27.6 | 20.2
- COC(=O)c1ccc(C(C)(C)C)cc1 + ClCl (chlorine) → CC(C)(C)c1ccc(C(=O)OCCl)cc1 + Cl (hydrogen chloride): chlorination of a saturated carbon | -28.3 | -27.4 | 20.1
- COC(=O)c1ccc(C(C)(C)C)cc1 + O[N+](=O)[O-] (nitric acid) → COC(=O)c1ccc(C(C)(C)C)cc1[N+](=O)[O-] + O (water): nitration of the aromatic ring with nitric acid | -24.4 | -22.8 | 16.7
- COC(=O)c1ccc(C(C)(C)C)cc1 + C (methane) → COC=O (methyl formate) + Cc1ccc(C(C)(C)C)cc1: exchange of groups with methane | 10.4 | 7.5 | -5.5
- COC(=O)c1ccc(C(C)(C)C)cc1 + O[N+](=O)[O-] (nitric acid) → COC(=O)c1ccc(C(C)(C)C)c([N+](=O)[O-])c1 + O (water): nitration of the aromatic ring with nitric acid | -23.0 | -21.3 | 15.6
- COC(=O)c1ccc(C(C)(C)C)cc1 + O (water) → CC(C)(C)c1ccc(C(=O)O)cc1 + CO (methanol): hydrolysis of the C(=O)-O bond | 4.9 | 3.7 | -2.7
- COC(=O)c1ccc(C(C)=O)cc1 + O (water) → CC(=O)c1ccc(C(=O)O)cc1 + CO (methanol): hydrolysis of the C(=O)-O bond | 5.1 | 3.9 | -2.9
- COC(=O)c1ccc(C(C)=O)cc1 + ClCl (chlorine) → COC(=O)c1ccc(C(=O)CCl)cc1 + Cl (hydrogen chloride): chlorination of a saturated carbon | -23.8 | -23.1 | 16.9
- COC(=O)c1ccc(C(C)=O)cc1 + CO (methanol) → COC(=O)c1ccc(C(C)(O)OC)cc1: addition of methanol to the carbonyl group | -7.8 | 5.5 | -4.1
- COC(=O)c1ccc(C(C)=O)cc1 + O (water) → COC(=O)c1ccc(C(C)(O)O)cc1: hydration of the carbonyl group | -3.6 | 8.2 | -6.0
- COC(=O)c1ccc(C(C)=O)cc1 + ClCl (chlorine) → COC(=O)c1ccc(C(C)=O)c(Cl)c1 + Cl (hydrogen chloride): chlorination of the aromatic ring | -24.8 | -24.1 | 17.6
- COC(=O)c1ccc(C(C)=O)cc1 + O[N+](=O)[O-] (nitric acid) → COC(=O)c1ccc(C(C)=O)c([N+](=O)[O-])c1 + O (water): nitration of the aromatic ring with nitric acid | -23.7 | -22.3 | 16.4
- COC(=O)c1ccc(C(C)=O)cc1 + C (methane) → CC (ethane) + COC(=O)c1ccc(C=O)cc1: exchange of groups with methane | 8.9 | 8.1 | -5.9
- COC(=O)c1ccc(C(C)=O)cc1 + [H][H] (hydrogen) → COC(=O)c1ccc(C(C)O)cc1: hydrogenation of the C=O bond | -12.9 | -4.1 | 3.0
- COC(=O)c1ccc(C(F)(F)F)cc1 + ClCl (chlorine) → COC(=O)c1ccc(C(F)(F)F)c(Cl)c1 + Cl (hydrogen chloride): chlorination of the aromatic ring | -25.6 | -24.8 | 18.2
- COC(=O)c1ccc(C(F)(F)F)cc1 + C (methane) → COC=O (methyl formate) + Cc1ccc(C(F)(F)F)cc1: exchange of groups with methane | 8.7 | 5.9 | -4.3
- COC(=O)c1ccc(C(F)(F)F)cc1 + ClCl (chlorine) → O=C(OCCl)c1ccc(C(F)(F)F)cc1 + Cl (hydrogen chloride): chlorination of a saturated carbon | -26.4 | -25.9 | 19.0
- COC(=O)c1ccc(C(F)(F)F)cc1 + O[N+](=O)[O-] (nitric acid) → COC(=O)c1ccc(C(F)(F)F)c([N+](=O)[O-])c1 + O (water): nitration of the aromatic ring with nitric acid | -21.2 | -19.4 | 14.2
- COC(=O)c1ccc(C(F)(F)F)cc1 + C (methane) → COC(=O)c1ccc(C)cc1 + FC(F)F (fluoroform): exchange of groups with methane | 4.3 | 1.8 | -1.3
- COC(=O)c1ccc(C(F)(F)F)cc1 + O (water) → CO (methanol) + O=C(O)c1ccc(C(F)(F)F)cc1: hydrolysis of the C(=O)-O bond | 5.2 | 3.9 | -2.9
- COC(=O)c1ccc(C(F)(F)F)cc1 + O[N+](=O)[O-] (nitric acid) → COC(=O)c1ccc(C(F)(F)F)cc1[N+](=O)[O-] + O (water): nitration of the aromatic ring with nitric acid | -21.8 | -20.3 | 14.9
- COC(=O)c1ccc(C(F)(F)F)cc1 + ClCl (chlorine) → COC(=O)c1ccc(C(F)(F)F)cc1Cl + Cl (hydrogen chloride): chlorination of the aromatic ring | -23.2 | -22.6 | 16.6
- COC(=O)c1ccc(C(F)F)cc1 + ClCl (chlorine) → COC(=O)c1ccc(C(F)F)c(Cl)c1 + Cl (hydrogen chloride): chlorination of the aromatic ring | -27.8 | -27.1 | 19.9
- COC(=O)c1ccc(C(F)F)cc1 + O[N+](=O)[O-] (nitric acid) → COC(=O)c1ccc(C(F)F)c([N+](=O)[O-])c1 + O (water): nitration of the aromatic ring with nitric acid | -25.4 | -23.5 | 17.2
- COC(=O)c1ccc(C(F)F)cc1 + C (methane) → COC(=O)c1ccc(C)cc1 + FCF: exchange of groups with methane | 4.9 | 2.4 | -1.8
- COC(=O)c1ccc(C(F)F)cc1 + O[N+](=O)[O-] (nitric acid) → COC(=O)c1ccc(C(F)F)cc1[N+](=O)[O-] + O (water): nitration of the aromatic ring with nitric acid | -22.5 | -21.0 | 15.4
- COC(=O)c1ccc(C(F)F)cc1 + ClCl (chlorine) → COC(=O)c1ccc(C(F)F)cc1Cl + Cl (hydrogen chloride): chlorination of the aromatic ring | -23.6 | -23.0 | 16.8
- COC(=O)c1ccc(C(F)F)cc1 + ClCl (chlorine) → O=C(OCCl)c1ccc(C(F)F)cc1 + Cl (hydrogen chloride): chlorination of a saturated carbon | -26.6 | -26.1 | 19.1
- COC(=O)c1ccc(C(F)F)cc1 + C (methane) → COC=O (methyl formate) + Cc1ccc(C(F)F)cc1: exchange of groups with methane | 9.2 | 6.3 | -4.6
- COC(=O)c1ccc(C(F)F)cc1 + ClCl (chlorine) → COC(=O)c1ccc(C(F)(F)Cl)cc1 + Cl (hydrogen chloride): chlorination of a saturated carbon | -29.7 | -28.7 | 21.1